**Conformers (calculated, gas phase, atoms numbered as in the SMILES, hydrogens last, ±0.004 eV)**

**COC/C=C/C=C/S(C)(=O)=O**

conformer	shape	ΔE (eV)
1	C1-O2-C3-C4 -180°; O2-C3-C4-C5 0°; C4-C5-C6-C7 179°; C6-C7-S8-C9 -113°	0.000
2	C1-O2-C3-C4 82°; O2-C3-C4-C5 9°; C4-C5-C6-C7 179°; C6-C7-S8-C9 -112°	0.033
3	C1-O2-C3-C4 -70°; O2-C3-C4-C5 124°; C4-C5-C6-C7 179°; C6-C7-S8-C9 -113°	0.037
4	C1-O2-C3-C4 -82°; O2-C3-C4-C5 -9°; C4-C5-C6-C7 179°; C6-C7-S8-C9 -113°	0.041
5	C1-O2-C3-C4 177°; O2-C3-C4-C5 127°; C4-C5-C6-C7 -180°; C6-C7-S8-C9 -113°	0.047

**COC/C=C\C=C/S(C)(=O)=O**

conformer	shape	ΔE (eV)
1	C1-O2-C3-C4 180°; O2-C3-C4-C5 2°; C4-C5-C6-C7 -176°; C6-C7-S8-C9 82°	0.000
2	C1-O2-C3-C4 -176°; O2-C3-C4-C5 -136°; C4-C5-C6-C7 180°; C6-C7-S8-C9 -83°	0.007
3	C1-O2-C3-C4 176°; O2-C3-C4-C5 139°; C4-C5-C6-C7 172°; C6-C7-S8-C9 -81°	0.012
4	C1-O2-C3-C4 73°; O2-C3-C4-C5 -119°; C4-C5-C6-C7 174°; C6-C7-S8-C9 -80°	0.012
5	C1-O2-C3-C4 -69°; O2-C3-C4-C5 -40°; C4-C5-C6-C7 173°; C6-C7-S8-C9 -79°	0.019

**OCC/C=C/C#C[C@]1(O)[C@@H](CO)[C@@H]1OC(F)(F)F**

conformer	shape	ΔE (eV)
1	H19-O1-C2-C3 -55°; O1-C2-C3-C4 65°; C2-C3-C4-C5 -105°; C7-C8-O9-H26 55°; C8-C10-C11-O12 49°; hydrogen bond O12-H···O9 2.06 Å	0.000
2	H19-O1-C2-C3 177°; O1-C2-C3-C4 -63°; C2-C3-C4-C5 -122°; C7-C8-O9-H26 54°; C8-C10-C11-O12 -71°	0.044
3	H19-O1-C2-C3 -178°; O1-C2-C3-C4 -176°; C2-C3-C4-C5 -115°; C7-C8-O9-H26 54°; C8-C10-C11-O12 -70°	0.061
4	H19-O1-C2-C3 -62°; O1-C2-C3-C4 -65°; C2-C3-C4-C5 7°; C7-C8-O9-H26 51°; C8-C10-C11-O12 -71°	0.079
5	H19-O1-C2-C3 174°; O1-C2-C3-C4 -64°; C2-C3-C4-C5 -121°; C7-C8-O9-H26 -89°; C8-C10-C11-O12 -60°; hydrogen bond O9-H···O12 2.27 Å	0.094

**OCC/C=C\C#C[C@]1(O)[C@H](CO)[C@H]1OC(F)(F)F**

conformer	shape	ΔE (eV)
1	H19-O1-C2-C3 -52°; O1-C2-C3-C4 64°; C2-C3-C4-C5 -96°; C7-C8-O9-H26 72°; C8-C10-C11-O12 -55°; hydrogen bond O12-H···O1 1.84 Å	0.000
2	H19-O1-C2-C3 167°; O1-C2-C3-C4 173°; C2-C3-C4-C5 -85°; C7-C8-O9-H26 76°; C8-C10-C11-O12 -64°; hydrogen bond O12-H···O1 1.89 Å	0.158
3	H19-O1-C2-C3 -64°; O1-C2-C3-C4 -173°; C2-C3-C4-C5 91°; C7-C8-O9-H26 73°; C8-C10-C11-O12 81°; hydrogen bond O12-H···O1 1.93 Å	0.158
4	H19-O1-C2-C3 -177°; O1-C2-C3-C4 65°; C2-C3-C4-C5 -97°; C7-C8-O9-H26 77°; C8-C10-C11-O12 82°; hydrogen bond O12-H···O1 1.97 Å	0.159
5	H19-O1-C2-C3 -169°; O1-C2-C3-C4 -173°; C2-C3-C4-C5 91°; C7-C8-O9-H26 76°; C8-C10-C11-O12 -64°; hydrogen bond O12-H···O1 1.91 Å	0.161

**C#C[C@H]1C(=O)NC(=O)[C@H]1CC=C**

conformer	shape	ΔE (eV)
1	C7-C9-C10-C11 57°; C9-C10-C11-C12 -107°	0.000
2	C7-C9-C10-C11 -168°; C9-C10-C11-C12 -116°	0.017
3	C7-C9-C10-C11 -174°; C9-C10-C11-C12 115°	0.020
4	C7-C9-C10-C11 49°; C9-C10-C11-C12 112°	0.031
5	C7-C9-C10-C11 -168°; C9-C10-C11-C12 6°	0.035

**C#C[C@H]1C(=O)NC(=O)[C@@H]1CC=C**

conformer	shape	ΔE (eV)
1	C7-C9-C10-C11 -58°; C9-C10-C11-C12 -113°	0.000
2	C7-C9-C10-C11 178°; C9-C10-C11-C12 119°	0.031
3	C7-C9-C10-C11 176°; C9-C10-C11-C12 -121°	0.060
4	C7-C9-C10-C11 71°; C9-C10-C11-C12 120°	0.071
5	C7-C9-C10-C11 -63°; C9-C10-C11-C12 12°	0.096